**Tautomers (computed, isolated molecules, 298.15 K, ±0.02 eV)**

| tautomer A | tautomer B | ΔH (A to B) (eV) | ΔG (A to B) (eV) |
| --- | --- | --- | --- |
| CC(=O)ON1CCN(C(N)=O)CC1 | CC(=O)ON1CCN(C(=N)O)CC1 | 0.654 | 0.652 |
| CC(=O)ON1CCN(C(N)=O)CC1 | C=C(O)ON1CCN(C(N)=O)CC1 | 0.996 | 1.032 |
| CC(=O)ON1CCN(C(N)=O)CC1 | C=C(O)ON1CCN(C(=N)O)CC1 | 1.657 | 1.692 |
| CC(=O)ON1CCN(C)CC1 | C=C(O)ON1CCN(C)CC1 | 0.939 | 0.981 |
| CC(=O)ON1CCN(C2CC2)CC1 | C=C(O)ON1CCN(C2CC2)CC1 | 1.033 | 1.052 |
| CC(=O)ON1CCN(C=O)CC1 | C=C(O)ON1CCN(C=O)CC1 | 1.018 | 1.050 |
| CC(=O)ON1CCN(CN)CC1 | C=C(O)ON1CCN(CN)CC1 | 0.976 | 1.010 |
| CC(=O)ON1CCN(CO)CC1 | C=C(O)ON1CCN(CO)CC1 | 0.977 | 1.013 |